# Effects of one substituent (computed, isolated molecules, 298.15 K, ±0.6 kcal/mol)

## Bond dissociation enthalpy

substituent: molecule | product | bond dissociation enthalpy (kcal/mol)
- H: [SiH3]Cc1ccccc1 | [SiH3] + [CH2]c1ccccc1 | 75.0
- aminomethyl: NC[SiH2]Cc1ccccc1 | NC[SiH2] + [CH2]c1ccccc1 | 78.4
- 2-hydroxyethyl: OCC[SiH2]Cc1ccccc1 | OCC[SiH2] + [CH2]c1ccccc1 | 78.4
- methoxy: CO[SiH2]Cc1ccccc1 | CO[SiH2] + [CH2]c1ccccc1 | 79.0
- methylsulfonyl: CS(=O)(=O)[SiH2]Cc1ccccc1 | CS(=O)(=O)[SiH2] + [CH2]c1ccccc1 | 79.5
- hydroxy: O[SiH2]Cc1ccccc1 | O[SiH2] + [CH2]c1ccccc1 | 79.6
- acetamido: CC(=O)N[SiH2]Cc1ccccc1 | CC(=O)N[SiH2] + [CH2]c1ccccc1 | 80.2

## Deprotonation enthalpy

substituent: molecule | product | deprotonation enthalpy (kcal/mol)
- nitro: CC(=O)Nc1ccc2c([N+](=O)[O-])c[nH]c2c1 | CC(=O)Nc1ccc2c([N+](=O)[O-])c[n-]c2c1 | 324.3
- methylsulfonyl: CC(=O)Nc1ccc2c(S(C)(=O)=O)c[nH]c2c1 | CC(=O)Nc1ccc2c(S(C)(=O)=O)c[n-]c2c1 | 327.6
- cyano: CC(=O)Nc1ccc2c(C#N)c[nH]c2c1 | CC(=O)Nc1ccc2c(C#N)c[n-]c2c1 | 327.9
- formyl: CC(=O)Nc1ccc2c(C=O)c[nH]c2c1 | CC(=O)Nc1ccc2c(C=O)c[n-]c2c1 | 330.3
- carboxy: CC(=O)Nc1ccc2c(C(=O)O)c[nH]c2c1 | CC(=O)Nc1ccc2c(C(=O)O)c[n-]c2c1 | 331.8
- acetyl: CC(=O)Nc1ccc2c(C(C)=O)c[nH]c2c1 | CC(=O)Nc1ccc2c(C(C)=O)c[n-]c2c1 | 332.1
- trifluoromethyl: CC(=O)Nc1ccc2c(C(F)(F)F)c[nH]c2c1 | CC(=O)Nc1ccc2c(C(F)(F)F)c[n-]c2c1 | 332.5
- carbamoyl: CC(=O)Nc1ccc2c(C(N)=O)c[nH]c2c1 | CC(=O)Nc1ccc2c(C(N)=O)c[n-]c2c1 | 333.1
- methoxycarbonyl: COC(=O)c1c[nH]c2cc(NC(C)=O)ccc12 | COC(=O)c1c[n-]c2cc(NC(C)=O)ccc12 | 333.3
- acetamido: CC(=O)Nc1ccc2c(NC(C)=O)c[nH]c2c1 | CC(=O)Nc1ccc2c(NC(C)=O)c[n-]c2c1 | 335.7
- ethynyl: C#Cc1c[nH]c2cc(NC(C)=O)ccc12 | C#Cc1c[n-]c2cc(NC(C)=O)ccc12 | 335.9
- bromo: CC(=O)Nc1ccc2c(Br)c[nH]c2c1 | CC(=O)Nc1ccc2c(Br)c[n-]c2c1 | 335.9
- chloro: CC(=O)Nc1ccc2c(Cl)c[nH]c2c1 | CC(=O)Nc1ccc2c(Cl)c[n-]c2c1 | 336.7
- mercapto: CC(=O)Nc1ccc2c(S)c[nH]c2c1 | CC(=O)Nc1ccc2c(S)c[n-]c2c1 | 337.1
- methylthio: CSc1c[nH]c2cc(NC(C)=O)ccc12 | CSc1c[n-]c2cc(NC(C)=O)ccc12 | 337.5
- acetoxy: CC(=O)Nc1ccc2c(OC(C)=O)c[nH]c2c1 | CC(=O)Nc1ccc2c(OC(C)=O)c[n-]c2c1 | 338.2
- vinyl: C=Cc1c[nH]c2cc(NC(C)=O)ccc12 | C=Cc1c[n-]c2cc(NC(C)=O)ccc12 | 338.3
- hydroxymethyl: CC(=O)Nc1ccc2c(CO)c[nH]c2c1 | CC(=O)Nc1ccc2c(CO)c[n-]c2c1 | 338.9
- fluoro: CC(=O)Nc1ccc2c(F)c[nH]c2c1 | CC(=O)Nc1ccc2c(F)c[n-]c2c1 | 339.5
- aminomethyl: CC(=O)Nc1ccc2c(CN)c[nH]c2c1 | CC(=O)Nc1ccc2c(CN)c[n-]c2c1 | 341.2
- cyclopropyl: CC(=O)Nc1ccc2c(C3CC3)c[nH]c2c1 | CC(=O)Nc1ccc2c(C3CC3)c[n-]c2c1 | 343.1
- tert-butyl: CC(=O)Nc1ccc2c(C(C)(C)C)c[nH]c2c1 | CC(=O)Nc1ccc2c(C(C)(C)C)c[n-]c2c1 | 343.2
- H: CC(=O)Nc1ccc2cc[nH]c2c1 | CC(=O)Nc1ccc2cc[n-]c2c1 | 343.4
- hydroxy: CC(=O)Nc1ccc2c(O)c[nH]c2c1 | CC(=O)Nc1ccc2c(O)c[n-]c2c1 | 343.6
- ethyl: CCc1c[nH]c2cc(NC(C)=O)ccc12 | CCc1c[n-]c2cc(NC(C)=O)ccc12 | 343.9
- isopropyl: CC(=O)Nc1ccc2c(C(C)C)c[nH]c2c1 | CC(=O)Nc1ccc2c(C(C)C)c[n-]c2c1 | 343.9
- dimethylamino: CC(=O)Nc1ccc2c(N(C)C)c[nH]c2c1 | CC(=O)Nc1ccc2c(N(C)C)c[n-]c2c1 | 344.0
- methoxy: COc1c[nH]c2cc(NC(C)=O)ccc12 | COc1c[n-]c2cc(NC(C)=O)ccc12 | 344.2
- methyl: CC(=O)Nc1ccc2c(C)c[nH]c2c1 | CC(=O)Nc1ccc2c(C)c[n-]c2c1 | 344.5
- amino: CC(=O)Nc1ccc2c(N)c[nH]c2c1 | CC(=O)Nc1ccc2c(N)c[n-]c2c1 | 345.0